Conformers (computed, gas phase, atoms numbered as in the SMILES, hydrogens last, machine-learned potential, ±0.004 eV)

O=CCO/C=C\c1ccc([N+](=O)[O-])cc1:

{"conformer": "1", "shape": "O1-C2-C3-O4 -169°; C2-C3-O4-C5 76°; C3-O4-C5-C6 -170°; C5-C6-C7-C8 179°; C9-C10-N11-O12 -179°", "relative_energy_ev": 0.000}
{"conformer": "2", "shape": "O1-C2-C3-O4 -7°; C2-C3-O4-C5 71°; C3-O4-C5-C6 -179°; C5-C6-C7-C8 -179°; C9-C10-N11-O12 0°", "relative_energy_ev": 0.000}
{"conformer": "3", "shape": "O1-C2-C3-O4 -171°; C2-C3-O4-C5 75°; C3-O4-C5-C6 -166°; C5-C6-C7-C8 173°; C9-C10-N11-O12 -179°", "relative_energy_ev": 0.001}
{"conformer": "4", "shape": "O1-C2-C3-O4 0°; C2-C3-O4-C5 -176°; C3-O4-C5-C6 -175°; C5-C6-C7-C8 -3°; C9-C10-N11-O12 0°", "relative_energy_ev": 0.028}

O=[N+]([O-])/C=C/OCc1ccncc1:

{"conformer": "1", "shape": "O1-N2-C4-C5 -2°; C4-C5-O6-C7 2°; C5-O6-C7-C8 -73°; O6-C7-C8-C9 147°", "relative_energy_ev": 0.000}
{"conformer": "2", "shape": "O1-N2-C4-C5 0°; C4-C5-O6-C7 0°; C5-O6-C7-C8 179°; O6-C7-C8-C9 136°", "relative_energy_ev": 0.009}
{"conformer": "3", "shape": "O1-N2-C4-C5 0°; C4-C5-O6-C7 -180°; C5-O6-C7-C8 68°; O6-C7-C8-C9 46°", "relative_energy_ev": 0.058}
{"conformer": "4", "shape": "O1-N2-C4-C5 -179°; C4-C5-O6-C7 -177°; C5-O6-C7-C8 69°; O6-C7-C8-C9 60°", "relative_energy_ev": 0.063}
{"conformer": "5", "shape": "O1-N2-C4-C5 0°; C4-C5-O6-C7 180°; C5-O6-C7-C8 179°; O6-C7-C8-C9 89°", "relative_energy_ev": 0.098}

O=[N+]([O-])CO/C=C\B(O)O:

{"conformer": "1", "shape": "O1-N2-C4-O5 13°; N2-C4-O5-C6 86°; C4-O5-C6-C7 -143°; C6-C7-B8-O9 25°; C7-B8-O9-H15 3°; hydrogen bond O9-H···O1 2.07 Å", "relative_energy_ev": 0.000}
{"conformer": "2", "shape": "O1-N2-C4-O5 175°; N2-C4-O5-C6 78°; C4-O5-C6-C7 -174°; C6-C7-B8-O9 1°; C7-B8-O9-H15 1°", "relative_energy_ev": 0.017}
{"conformer": "3", "shape": "O1-N2-C4-O5 173°; N2-C4-O5-C6 78°; C4-O5-C6-C7 -178°; C6-C7-B8-O9 1°; C7-B8-O9-H15 1°", "relative_energy_ev": 0.130}
{"conformer": "4", "shape": "O1-N2-C4-O5 170°; N2-C4-O5-C6 78°; C4-O5-C6-C7 -178°; C6-C7-B8-O9 -5°; C7-B8-O9-H15 180°", "relative_energy_ev": 0.178}

16
O=[N+]([O-])CO/C=C\B(O)O conformer 1, 0.000 eV
O 1.33 -1.11 -1.29
N 1.37 -1.92 -0.38
O 1.68 -3.10 -0.48
C 1.04 -1.46 1.03
O 0.47 -0.21 1.02
C -0.91 -0.20 0.84
C -1.50 0.75 0.12
B -0.77 1.87 -0.70
O 0.48 1.76 -1.19
O -1.48 3.01 -0.94
H 2.00 -1.42 1.54
H 0.40 -2.24 1.44
H -1.42 -0.98 1.38
H -2.58 0.72 0.13
H 0.87 0.89 -1.03
H -0.97 3.63 -1.47

16
O=[N+]([O-])CO/C=C\B(O)O conformer 2, 0.017 eV
O -2.53 2.81 1.00
N -1.67 1.95 0.94
O -1.08 1.44 1.87
C -1.35 1.47 -0.47
O -0.31 0.58 -0.49
C -0.62 -0.72 -0.12
C 0.33 -1.64 0.02
B 1.86 -1.40 -0.15
O 2.41 -0.19 -0.45
O 2.69 -2.47 0.01
H -2.29 1.05 -0.84
H -1.08 2.36 -1.02
H -1.68 -0.89 0.03
H -0.03 -2.62 0.29
H 1.74 0.49 -0.53
H 3.61 -2.23 -0.11

16
O=[N+]([O-])CO/C=C\B(O)O conformer 3, 0.130 eV
O -1.33 3.60 0.88
N -1.18 2.44 0.51
O -1.95 1.79 -0.16
C 0.13 1.81 0.95
O 0.18 0.47 0.65
C 0.46 0.16 -0.67
C 0.50 -1.10 -1.09
B 0.22 -2.37 -0.21
O -0.13 -2.30 1.10
O 0.31 -3.63 -0.73
H 0.90 2.40 0.46
H 0.17 1.94 2.02
H 0.64 1.02 -1.30
H 0.74 -1.20 -2.14
H -0.19 -1.39 1.40
H 0.55 -3.63 -1.66

16
O=[N+]([O-])CO/C=C\B(O)O conformer 4, 0.178 eV
O 0.84 3.12 -2.44
N 0.84 2.10 -1.77
O 1.75 1.32 -1.62
C -0.47 1.83 -1.03
O -0.51 0.58 -0.48
C 0.18 0.42 0.69
C 0.26 -0.75 1.31
B -0.35 -2.11 0.86
O -1.14 -2.19 -0.24
O -0.12 -3.26 1.57
H -1.24 1.92 -1.78
H -0.54 2.64 -0.30
H 0.65 1.32 1.06
H 0.84 -0.71 2.23
H -1.44 -3.09 -0.38
H 0.45 -3.14 2.32

O=[N+]([O-])CO/C=C/CCl:

{"conformer": "1", "shape": "O1-N2-C4-O5 -166°; N2-C4-O5-C6 75°; C4-O5-C6-C7 -6°; C6-C7-C8-Cl9 -115°", "relative_energy_ev": 0.000}
{"conformer": "2", "shape": "O1-N2-C4-O5 16°; N2-C4-O5-C6 75°; C4-O5-C6-C7 -5°; C6-C7-C8-Cl9 114°", "relative_energy_ev": 0.025}
{"conformer": "3", "shape": "O1-N2-C4-O5 172°; N2-C4-O5-C6 78°; C4-O5-C6-C7 -179°; C6-C7-C8-Cl9 114°", "relative_energy_ev": 0.040}
{"conformer": "4", "shape": "O1-N2-C4-O5 19°; N2-C4-O5-C6 75°; C4-O5-C6-C7 -6°; C6-C7-C8-Cl9 -2°", "relative_energy_ev": 0.058}
{"conformer": "5", "shape": "O1-N2-C4-O5 -11°; N2-C4-O5-C6 78°; C4-O5-C6-C7 179°; C6-C7-C8-Cl9 -115°", "relative_energy_ev": 0.060}

15
O=[N+]([O-])CO/C=C/CCl conformer 1, 0.000 eV
O 0.41 2.88 -1.11
N 0.81 2.12 -0.24
O 0.74 2.27 0.96
C 1.51 0.87 -0.77
O 1.68 -0.08 0.19
C 0.56 -0.80 0.55
C -0.69 -0.60 0.14
C -1.78 -1.48 0.62
Cl -2.48 -2.44 -0.72
H 0.91 0.55 -1.62
H 2.49 1.22 -1.09
H 0.83 -1.58 1.24
H -0.96 0.19 -0.55
H -1.42 -2.19 1.36
H -2.60 -0.91 1.04

15
O=[N+]([O-])CO/C=C/CCl conformer 2, 0.025 eV
O -0.07 0.48 2.47
N 0.06 1.43 1.74
O -0.57 2.48 1.77
C 1.15 1.39 0.67
O 1.63 0.12 0.47
C 0.83 -0.73 -0.25
C -0.41 -0.50 -0.69
C -1.12 -1.54 -1.48
Cl -2.55 -2.16 -0.58
H 0.70 1.84 -0.21
H 1.95 2.00 1.07
H 1.34 -1.67 -0.42
H -0.94 0.41 -0.48
H -1.51 -1.14 -2.41
H -0.49 -2.39 -1.69

15
O=[N+]([O-])CO/C=C/CCl conformer 3, 0.040 eV
O -3.31 -0.31 -1.91
N -2.26 0.13 -1.46
O -2.10 1.20 -0.91
C -1.07 -0.80 -1.61
O 0.11 -0.20 -1.25
C 0.33 -0.10 0.11
C 1.43 0.47 0.58
C 1.67 0.58 2.03
Cl 3.09 -0.42 2.52
H -1.03 -1.05 -2.67
H -1.33 -1.67 -1.01
H -0.44 -0.52 0.74
H 2.17 0.87 -0.11
H 0.83 0.22 2.61
H 1.91 1.59 2.33

15
O=[N+]([O-])CO/C=C/CCl conformer 4, 0.058 eV
O 0.97 2.06 1.19
N 0.02 1.49 1.69
O -0.07 1.13 2.86
C -1.21 1.23 0.84
O -0.94 1.30 -0.50
C -0.26 0.25 -1.05
C 0.27 -0.78 -0.40
C 1.01 -1.90 -1.06
Cl 1.09 -1.78 -2.83
H -1.58 0.26 1.17
H -1.90 2.03 1.10
H -0.19 0.37 -2.12
H 0.22 -0.86 0.67
H 0.54 -2.86 -0.84
H 2.04 -1.94 -0.71

O=[N+]([O-])CO/C=C\CF:

{"conformer": "1", "shape": "O1-N2-C4-O5 172°; N2-C4-O5-C6 79°; C4-O5-C6-C7 -178°; C6-C7-C8-F9 -122°", "relative_energy_ev": 0.000}
{"conformer": "2", "shape": "O1-N2-C4-O5 173°; N2-C4-O5-C6 79°; C4-O5-C6-C7 -172°; C6-C7-C8-F9 -120°", "relative_energy_ev": 0.001}
{"conformer": "3", "shape": "O1-N2-C4-O5 173°; N2-C4-O5-C6 77°; C4-O5-C6-C7 -172°; C6-C7-C8-F9 130°", "relative_energy_ev": 0.017}
{"conformer": "4", "shape": "O1-N2-C4-O5 -4°; N2-C4-O5-C6 83°; C4-O5-C6-C7 -1°; C6-C7-C8-F9 73°", "relative_energy_ev": 0.099}

15
O=[N+]([O-])CO/C=C\CF conformer 1, 0.000 eV
O -0.33 -3.14 2.05
N -0.21 -2.32 1.15
O -0.36 -2.51 -0.04
C 0.15 -0.92 1.62
O 0.43 -0.08 0.58
C -0.66 0.43 -0.09
C -0.52 1.23 -1.14
C 0.80 1.63 -1.71
F 0.90 3.02 -1.70
H 1.03 -1.04 2.24
H -0.71 -0.61 2.22
H -1.63 0.14 0.30
H -1.41 1.61 -1.61
H 0.89 1.31 -2.75
H 1.62 1.23 -1.13

15
O=[N+]([O-])CO/C=C\CF conformer 2, 0.001 eV
O -1.12 3.21 -1.54
N -0.50 2.26 -1.08
O 0.67 2.24 -0.77
C -1.33 1.00 -0.88
O -0.56 -0.07 -0.52
C -0.19 -0.12 0.80
C 0.68 -1.02 1.25
C 1.37 -2.02 0.38
F 1.05 -3.31 0.81
H -1.79 0.81 -1.84
H -2.07 1.28 -0.14
H -0.66 0.61 1.44
H 0.91 -1.02 2.30
H 1.07 -1.92 -0.66
H 2.45 -1.92 0.46

15
O=[N+]([O-])CO/C=C\CF conformer 3, 0.017 eV
O 1.34 -2.60 -2.29
N 1.07 -1.58 -1.67
O 1.31 -0.44 -2.00
C 0.34 -1.82 -0.35
O 0.18 -0.68 0.37
C -0.82 0.17 -0.06
C -0.97 1.38 0.46
C -0.08 1.97 1.50
F 0.33 3.23 1.09
H 0.96 -2.52 0.20
H -0.60 -2.29 -0.65
H -1.47 -0.24 -0.82
H -1.80 1.98 0.10
H 0.81 1.36 1.65
H -0.60 2.09 2.45

15
O=[N+]([O-])CO/C=C\CF conformer 4, 0.099 eV
O 1.05 1.14 1.69
N -0.10 1.37 1.40
O -1.02 1.57 2.17
C -0.49 1.42 -0.07
O 0.60 1.26 -0.89
C 1.07 0.01 -1.18
C 0.68 -1.20 -0.78
C -0.40 -1.61 0.15
F -1.67 -1.44 -0.43
H -0.88 2.42 -0.21
H -1.26 0.67 -0.19
H 1.89 0.11 -1.88
H 1.25 -2.00 -1.25
H -0.31 -2.67 0.38
H -0.40 -1.06 1.09

O=[N+]([O-])CO/C=C\CO:

{"conformer": "1", "shape": "O1-N2-C4-O5 -178°; N2-C4-O5-C6 80°; C4-O5-C6-C7 -134°; C6-C7-C8-O9 109°; C7-C8-O9-H16 -66°; hydrogen bond O9-H···O3 2.29 Å", "relative_energy_ev": 0.000}
{"conformer": "2", "shape": "O1-N2-C4-O5 174°; N2-C4-O5-C6 79°; C4-O5-C6-C7 -169°; C6-C7-C8-O9 -118°; C7-C8-O9-H16 60°", "relative_energy_ev": 0.064}
{"conformer": "3", "shape": "O1-N2-C4-O5 -174°; N2-C4-O5-C6 -80°; C4-O5-C6-C7 178°; C6-C7-C8-O9 137°; C7-C8-O9-H16 175°", "relative_energy_ev": 0.094}
{"conformer": "4", "shape": "O1-N2-C4-O5 177°; N2-C4-O5-C6 79°; C4-O5-C6-C7 -165°; C6-C7-C8-O9 141°; C7-C8-O9-H16 -179°", "relative_energy_ev": 0.106}
{"conformer": "5", "shape": "O1-N2-C4-O5 -83°; N2-C4-O5-C6 -76°; C4-O5-C6-C7 159°; C6-C7-C8-O9 119°; C7-C8-O9-H16 -61°", "relative_energy_ev": 0.149}

16
O=[N+]([O-])CO/C=C\CO conformer 1, 0.000 eV
O -1.00 -3.21 0.22
N -0.78 -2.01 0.30
O -0.14 -1.46 1.18
C -1.40 -1.17 -0.81
O -1.07 0.15 -0.69
C 0.20 0.47 -1.16
C 1.02 1.24 -0.46
C 0.74 1.73 0.93
O 1.58 1.09 1.87
H -1.04 -1.64 -1.73
H -2.47 -1.29 -0.69
H 0.43 0.07 -2.14
H 1.98 1.48 -0.90
H 0.96 2.80 1.01
H -0.32 1.58 1.18
H 1.32 0.16 1.88

16
O=[N+]([O-])CO/C=C\CO conformer 2, 0.064 eV
O -1.77 -2.87 -2.01
N -1.49 -1.86 -1.39
O -2.26 -1.09 -0.85
C 0.01 -1.59 -1.28
O 0.28 -0.38 -0.69
C 0.19 -0.37 0.69
C 0.21 0.77 1.37
C 0.31 2.13 0.76
O 1.49 2.81 1.17
H 0.40 -2.45 -0.74
H 0.37 -1.58 -2.30
H 0.11 -1.34 1.15
H 0.18 0.70 2.45
H 0.25 2.07 -0.33
H -0.51 2.76 1.10
H 2.24 2.28 0.90

16
O=[N+]([O-])CO/C=C\CO conformer 3, 0.094 eV
O -0.36 -0.80 3.93
N -0.56 -0.58 2.74
O -1.58 -0.79 2.13
C 0.64 -0.00 2.00
O 0.34 0.34 0.71
C 0.32 -0.70 -0.19
C 0.00 -0.50 -1.46
C -0.39 0.81 -2.04
O 0.28 0.94 -3.30
H 0.92 0.88 2.56
H 1.41 -0.77 2.09
H 0.57 -1.67 0.22
H 0.01 -1.36 -2.12
H -1.47 0.84 -2.19
H -0.11 1.62 -1.37
H -0.02 1.75 -3.71

16
O=[N+]([O-])CO/C=C\CO conformer 4, 0.106 eV
O -3.29 0.96 1.82
N -2.15 0.72 1.43
O -1.20 0.42 2.11
C -1.98 0.80 -0.08
O -0.68 0.58 -0.47
C -0.29 -0.75 -0.50
C 0.99 -1.08 -0.57
C 2.12 -0.11 -0.56
O 3.16 -0.68 0.22
H -2.69 0.07 -0.48
H -2.27 1.81 -0.35
H -1.10 -1.47 -0.49
H 1.24 -2.13 -0.63
H 2.47 0.07 -1.58
H 1.79 0.84 -0.14
H 3.89 -0.06 0.25